Computed isomers of C5H11OP (gas phase, 298.15 K, ±0.7 kJ/mol):

{"isomer": "C[C@@H]1O[C@H]1P(C)C", "delta_h_relative_to_the_lowest_isomer_listed_kj_per_mol": 0}
{"isomer": "C[C@@H]1O[C@@H]1P(C)C", "delta_h_relative_to_the_lowest_isomer_listed_kj_per_mol": 5}